Electron affinities of radicals (calculated, isolated molecules, 298.15 K, ±2 kJ/mol)

radical,anion,electron affinity (kJ/mol)
[CH2]C(=O)Oc1cc(C=C)ccn1,C=Cc1ccnc(OC([CH2-])=O)c1,226